# Computed conformers of CC(=O)OC/C=C/C(=O)CC1CC1 (gas phase, atoms numbered as in the SMILES, hydrogens last, machine-learned potential, ±0.4 kJ/mol)

conformer: shape | energy above the lowest (kJ/mol)
1: C1-C2-O4-C5 -180°; C2-O4-C5-C6 -179°; O4-C5-C6-C7 1°; C6-C7-C8-O9 1°; C7-C8-C10-C11 -176° | 0.00
2: C1-C2-O4-C5 178°; C2-O4-C5-C6 177°; O4-C5-C6-C7 -2°; C6-C7-C8-O9 -1°; C7-C8-C10-C11 176° | 0.18
3: C1-C2-O4-C5 179°; C2-O4-C5-C6 -78°; O4-C5-C6-C7 -118°; C6-C7-C8-O9 -179°; C7-C8-C10-C11 178° | 0.69
4: C1-C2-O4-C5 176°; C2-O4-C5-C6 -82°; O4-C5-C6-C7 115°; C6-C7-C8-O9 -5°; C7-C8-C10-C11 177° | 2.59
5: C1-C2-O4-C5 180°; C2-O4-C5-C6 177°; O4-C5-C6-C7 127°; C6-C7-C8-O9 178°; C7-C8-C10-C11 -178° | 2.73